## Calculated conformers (isolated molecules, atoms numbered as in the SMILES, hydrogens last, from a machine-learned potential, ±0.004 eV)

### O=C1C[C@@H](CO)CN1Cl

conformer: shape | relative energy (eV)
1: C3-C4-C5-O6 178°; C4-C5-O6-H15 -176° | 0.000
2: C3-C4-C5-O6 177°; C4-C5-O6-H15 179° | 0.008
3: C3-C4-C5-O6 58°; C4-C5-O6-H15 -177° | 0.011
4: C3-C4-C5-O6 176°; C4-C5-O6-H15 74° | 0.023
5: C3-C4-C5-O6 -64°; C4-C5-O6-H15 180° | 0.036

### O=C1C[C@@H](CO)CN1F

1: C3-C4-C5-O6 58°; C4-C5-O6-H15 -177° | 0.000
2: C3-C4-C5-O6 177°; C4-C5-O6-H15 179° | 0.006
3: C3-C4-C5-O6 179°; C4-C5-O6-H15 -174° | 0.008
4: C3-C4-C5-O6 175°; C4-C5-O6-H15 71° | 0.027
5: C3-C4-C5-O6 -60°; C4-C5-O6-H15 -72° | 0.046

### O=C1C[C@@H](Cc2ccccc2)CN1O

1: C3-C4-C5-C6 178°; C4-C5-C6-C7 76°; C12-N13-O14-H27 151°; hydrogen bond O14-H···O1 2.06 Å | 0.000
2: C3-C4-C5-C6 -64°; C4-C5-C6-C7 -76°; C12-N13-O14-H27 151°; hydrogen bond O14-H···O1 2.06 Å | 0.008
3: C3-C4-C5-C6 59°; C4-C5-C6-C7 90°; C12-N13-O14-H27 149°; hydrogen bond O14-H···O1 2.06 Å | 0.036

### O=C1C[C@@H](Cc2ccccc2)CN1[N+](=O)[O-]

1: C3-C4-C5-C6 178°; C4-C5-C6-C7 76°; C12-N13-N14-O15 2° | 0.000
2: C3-C4-C5-C6 -64°; C4-C5-C6-C7 98°; C12-N13-N14-O15 -178° | 0.008
3: C3-C4-C5-C6 61°; C4-C5-C6-C7 90°; C12-N13-N14-O15 174° | 0.018
4: C3-C4-C5-C6 58°; C4-C5-C6-C7 91°; C12-N13-N14-O15 -178° | 0.020